## Calculated bond lengths and angles (isolated molecules, atoms numbered as in the SMILES, hydrogens last)

### C#C[C@H]1C[C@@H](Cl)C[C@](N)(NC(C)=O)C[C@H]1OC(F)(F)F

bond	length (Å)
C1#C2	1.204
C2-C3	1.464
C3-C4	1.540
C4-C5	1.522
C5-Cl6	1.810
C5-C7	1.523
C7-C8	1.539
C8-N9	1.452
C8-N10	1.475
N10-C11	1.355
C11-C12	1.509
C11=O13	1.224
C8-C14	1.535
C14-C15	1.519
C15-O16	1.454
O16-C17	1.340
C17-F18	1.340
C17-F19	1.333
C17-F20	1.321
C15-C3	1.535
C1-H21	1.062
C3-H22	1.094
C4-H23	1.088
C4-H24	1.087
C5-H25	1.088
C7-H26	1.090
C7-H27	1.090
N9-H28	1.011
N9-H29	1.009
N10-H30	1.006
C12-H31	1.089
C12-H32	1.087
C12-H33	1.087
C14-H34	1.091
C14-H35	1.090
C15-H36	1.089

angle	value (degrees)
C1-C2-C3	179.2
C2-C3-C4	110.3
C2-C3-C15	109.7
C4-C3-C15	112.7
C3-C4-C5	113.4
C4-C5-Cl6	107.5
C4-C5-C7	117.9
Cl6-C5-C7	110.8
C5-C7-C8	118.4
C7-C8-N9	114.8
C7-C8-N10	107.2
C7-C8-C14	112.6
N9-C8-N10	104.3
N9-C8-C14	110.8

### c1cnc2c(n1)CCCC[C@H]2OC1C[C@@H]2CCC[C@H]2C1

bond	length (Å)
C1:C2	1.383
C2:N3	1.336
N3:C4	1.333
C4:C5	1.409
C5:N6	1.334
C5-C7	1.501
C7-C8	1.532
C8-C9	1.524
C9-C10	1.525
C10-C11	1.524
C11-O12	1.420
O12-C13	1.425
C13-C14	1.556
C14-C15	1.518
C15-C16	1.519
C16-C17	1.559
C17-C18	1.558
C18-C19	1.519
C19-C20	1.518
N6:C1	1.336
C20-C13	1.547
C11-C4	1.514
C19-C15	1.520
C1-H21	1.082
C2-H22	1.082
C7-H23	1.092
C7-H24	1.088
C8-H25	1.094
C8-H26	1.091
C9-H27	1.091
C9-H28	1.092
C10-H29	1.093
C10-H30	1.091
C11-H31	1.094
C13-H32	1.093
C14-H33	1.089
C14-H34	1.093
C15-H35	1.098
C16-H36	1.092
C16-H37	1.089
C17-H38	1.089
C17-H39	1.089
C18-H40	1.092
C18-H41	1.089
C19-H42	1.098
C20-H43	1.089
C20-H44	1.092

angle	value (degrees)
C2-C1-N6	121.9
C1-C2-N3	121.5
C2-N3-C4	117.1
N3-C4-C5	121.6
N3-C4-C11	115.7
C5-C4-C11	122.8
C4-C5-N6	120.7
C4-C5-C7	122.7
N6-C5-C7	116.6
C5-N6-C1	117.3
C5-C7-C8	113.5
C7-C8-C9	114.3
C8-C9-C10	115.6
C9-C10-C11	115.5

### c1cnc2c(n1)CCCC[C@H]2O[C@H]1C[C@@H]2CCC[C@@H]2C1

bond	length (Å)
C1:C2	1.383
C2:N3	1.336
N3:C4	1.333
C4:C5	1.409
C5:N6	1.334
C5-C7	1.501
C7-C8	1.532
C8-C9	1.524
C9-C10	1.525
C10-C11	1.524
C11-O12	1.419
O12-C13	1.418
C13-C14	1.533
C14-C15	1.546
C15-C16	1.529
C16-C17	1.526
C17-C18	1.533
C18-C19	1.549
C19-C20	1.527
N6:C1	1.336
C20-C13	1.517
C11-C4	1.514
C19-C15	1.560
C1-H21	1.082
C2-H22	1.081
C7-H23	1.092
C7-H24	1.088
C8-H25	1.091
C8-H26	1.094
C9-H27	1.091
C9-H28	1.092
C10-H29	1.093
C10-H30	1.091
C11-H31	1.094
C13-H32	1.097
C14-H33	1.090
C14-H34	1.092
C15-H35	1.089
C16-H36	1.093
C16-H37	1.090
C17-H38	1.092
C17-H39	1.089
C18-H40	1.091
C18-H41	1.090
C19-H42	1.089
C20-H43	1.093
C20-H44	1.090

angle	value (degrees)
C2-C1-N6	121.9
C1-C2-N3	121.5
C2-N3-C4	117.0
N3-C4-C5	121.6
N3-C4-C11	115.7
C5-C4-C11	122.8
C4-C5-N6	120.7
C4-C5-C7	122.6
N6-C5-C7	116.7
C5-N6-C1	117.3
C5-C7-C8	113.2
C7-C8-C9	114.3
C8-C9-C10	115.7
C9-C10-C11	115.5

### CC(=O)N(C)c1c(OC(=O)Oc2ncno2)cccc1P(C)C

bond	length (Å)
C1-C2	1.507
C2=O3	1.218
C2-N4	1.374
N4-C5	1.465
N4-C6	1.424
C6:C7	1.392
C7-O8	1.398
O8-C9	1.324
C9=O10	1.188
C9-O11	1.377
O11-C12	1.336
C12:N13	1.290
N13:C14	1.374
C14:N15	1.302
N15:O16	1.408
C7:C17	1.380
C17:C18	1.389
C18:C19	1.390
C19:C20	1.398
C20-P21	1.836
P21-C22	1.833
P21-C23	1.840
C20:C6	1.401
O16:C12	1.323
C1-H24	1.084
C1-H25	1.090
C1-H26	1.090
C5-H27	1.085
C5-H28	1.088
C5-H29	1.089
C14-H30	1.076
C17-H31	1.080
C18-H32	1.080
C19-H33	1.080
C22-H34	1.089
C22-H35	1.090
C22-H36	1.090
C23-H37	1.090
C23-H38	1.090
C23-H39	1.089

angle	value (degrees)
C1-C2-O3	122.7
C1-C2-N4	115.8
O3-C2-N4	121.4
C2-N4-C5	122.7
C2-N4-C6	118.3
C5-N4-C6	119.1
N4-C6-C7	119.6
N4-C6-C20	121.4
C7-C6-C20	119.0
C6-C7-O8	119.3
C6-C7-C17	122.5
O8-C7-C17	118.0
C7-O8-C9	115.4
O8-C9-O10	129.4